Enthalpies of isomers (computed, gas phase, 298.15 K)

C6H9F2NO2S (±2 kJ/mol)

isomer: enthalpy above the lowest of these (kJ/mol)
NC(=O)S[C@@]1(C(F)F)CCCO1: 0.0
COC(=O)[C@@H]1NSC[C@H]1C(F)F: 49.4
O=[N+]([O-])[C@@H]1CCS[C@@H](C(F)F)C1: 249.3
C[C@@H]1C[C@H](C(F)(F)[N+](=O)[O-])CS1: 268.2

C15H23NO (±1.1 kJ/mol)

C#C[C@@H]1CCC[C@@H]2[C@@H]1OC[C@@H]1CCN[C@@H](C)[C@H]12: 0.0
C#C[C@@H]1CCC[C@@H]2[C@H]1OC[C@H]1CCN[C@H](C)[C@@H]12: 17.0
C#C[C@@H]1CCC[C@@H]2[C@@H]1OC[C@H]1CCN[C@H](C)[C@H]12: 17.6
C#C[C@@H]1CCC[C@@H]2[C@@H]1OC[C@H]1CCN[C@H](C)[C@@H]12: 51.4

C10H10FN3OS (±1.1 kJ/mol)

CC(C)c1c(F)c(/C=N/O)cc2nsnc12: 0.0
CC(C)c1c(F)c(/C=N\O)cc2nsnc12: 7.4

C11H12BNO4 (±1.1 kJ/mol)

O=[N+]([O-])c1ccc([C@@H]2C[C@H]2/C=C\B(O)O)cc1: 0.0
O=[N+]([O-])c1ccc([C@@H]2C[C@@H]2/C=C/B(O)O)cc1: 1.3
O=[N+]([O-])c1ccc([C@@H]2C[C@H]2/C=C/B(O)O)cc1: 1.5
O=[N+]([O-])c1ccc([C@@H]2C[C@@H]2/C=C\B(O)O)cc1: 5.9

C6H10N2O (±1.7 kJ/mol)

Cc1nc(N(C)C)co1: 0.0
N#CCCO/C=C/CN: 72.3
C[C@@](N)(C#N)C[C@H]1CO1: 73.6

C10H19N (±0.9 kJ/mol)

CC/C=C/N(C)CC1CCC1: 0.0
CC/C=C\N(C)CC1CCC1: 19.4

C9H8BrFN6O2S2 (±1.3 kJ/mol)

O=S(=O)(N[C@@H]1CN[C@@](F)(Br)c2nnncc21)c1ccsn1: 0.0
O=S(=O)(N[C@@H]1CN[C@](F)(Br)c2nnncc21)c1ccsn1: 3.3

C12H11NO3 (±1.1 kJ/mol)

CC(=O)[C@@H]1[C@@H]2[C@@H](c3ccc([N+](=O)[O-])cc3)[C@H]12: 0.0
CC(=O)[C@@H]1[C@@H]2[C@H](c3ccc([N+](=O)[O-])cc3)[C@H]12: 9.7